A molecule relaxed and distorted: computed positions (Å); atoms in the order of the SMILES, hydrogens last

**C1CC1[C@H]1CC[C@H]1[C@@H]1CO1**

Relaxed:
atom x y z
C1 -1.58 -0.04 1.78
C2 -1.82 1.44 1.64
C3 -0.61 0.81 1.02
C4 -0.54 0.68 -0.48
C5 0.34 1.75 -1.15
C6 1.51 0.74 -1.14
C7 0.47 -0.39 -0.98
C8 0.81 -1.54 -0.10
C9 1.24 -2.83 -0.65
O10 -0.09 -2.66 -0.15
H11 -2.20 -0.71 1.21
H12 -1.28 -0.41 2.75
H13 -1.69 2.06 2.51
H14 -2.61 1.75 0.97
H15 0.33 1.02 1.51
H16 -1.56 0.57 -0.87
H17 0.48 2.69 -0.61
H18 0.01 1.97 -2.16
H19 2.16 0.71 -2.01
H20 2.13 0.85 -0.25
H21 0.16 -0.77 -1.95
H22 1.14 -1.30 0.91
H23 1.30 -2.93 -1.73
H24 1.87 -3.48 -0.07

7.42 eV higher:
atom x y z
C1 -1.59 0.08 1.65
C2 -1.83 1.51 1.66
C3 -0.55 0.80 1.12
C4 -0.55 0.58 -0.46
C5 0.23 1.83 -1.19
C6 1.66 0.62 -1.22
C7 0.54 -0.50 -0.84
C8 0.84 -1.63 -0.08
C9 1.18 -2.67 -0.71
O10 -0.28 -2.73 -0.25
H11 -2.29 -0.72 1.05
H12 -1.38 -0.52 2.57
H13 -1.60 2.18 2.53
H14 -2.54 1.77 0.99
H15 0.43 1.15 1.72
H16 -1.63 0.49 -0.90
H17 0.54 2.55 -0.57
H18 -0.09 2.06 -2.23
H19 1.95 0.73 -2.07
H20 2.05 0.83 -0.32
H21 0.18 -0.57 -1.93
H22 0.99 -1.33 1.04
H23 1.31 -2.99 -1.90
H24 1.91 -3.58 -0.07